Calculated reaction thermochemistry (isolated molecules, 298.15 K, ±0.7 kcal/mol):

| reaction | heat of reaction (kcal/mol) |
| --- | --- |
| C=CCNC(=O)COc1ccccc1 + ClCl -> C=CCNC(=O)C(Cl)Oc1ccccc1 + Cl | -27.5 |
| C=CCNC(=O)COc1ccccc1 + ClCl -> C=CCNC(=O)COc1ccccc1Cl + Cl | -27.5 |
| C=CCNC(=O)COc1ccccc1 + Cl -> CC(Cl)CNC(=O)COc1ccccc1 | -19.1 |
| C=CCNC(=O)COc1ccccc1 + O -> C=CCN + O=C(O)COc1ccccc1 | 11.1 |
| C=CCNC(=O)CP(C)(C)=O + Br -> CP(C)(=O)CC(=O)NCCCBr | -19.3 |
| C=CCNC(=O)CP(C)(C)=O + C -> C=CCNC(C)=O + CP(C)(C)=O | 5.6 |
| C=CCNC(=O)CP(C)(C)=O + ClCl -> C=CCNC(=O)C(Cl)P(C)(C)=O + Cl | -24.2 |
| C=CCNC(=O)CP(C)(C)=O + O -> CP(C)(=O)CC(=O)NCCCO | -12.2 |
| C=CCNC(=O)CSC + C=CC=C -> CSCC(=O)NCC1CC=CCC1 | -41.2 |
| C=CCNC(=O)CSC + O -> CSCC(=O)NCC(C)O | -14.0 |
| C=CCNC(=O)CSC + BrBr -> CSCC(=O)NCC(Br)CBr | -31.1 |
| C=CCNC(=O)CSC + ClCl -> C=CCNC(=O)C(Cl)SC + Cl | -25.4 |
| C=CCNC(=O)Cc1ccccc1 + ClCl -> C=CC(Cl)NC(=O)Cc1ccccc1 + Cl | -31.0 |
| C=CCNC(=O)Cc1ccccc1 + ClCl -> C=CCNC(=O)Cc1cccc(Cl)c1 + Cl | -29.2 |
| C=CCNC(=O)Cc1ccccc1 + [H][H] -> CCCNC(=O)Cc1ccccc1 | -31.0 |
| C=CCNC(=O)Cc1ccccc1 + Br -> CC(Br)CNC(=O)Cc1ccccc1 | -21.6 |
| CC#CCC(=O)NCF + ClCl -> CC#CCC(=O)NC(F)Cl + Cl | -29.3 |
| CC#CCC(=O)NCF + ClCl -> CC#CC(Cl)C(=O)NCF + Cl | -22.9 |
| CC#CCC(=O)NCF + O -> CC#CCC(=O)O + NCF | 4.1 |
| CC#CCC(=O)NCF + [H][H] -> CC=CCC(=O)NCF | -36.4 |
| CC#CCNC(=O)CO + [H][H] -> CC=CCNC(=O)CO | -40.4 |
| CC#CCNC(=O)CO + ClCl -> CC#CCNC(=O)C(O)Cl + Cl | -32.2 |
| CC#CCNC(=O)CO + ClCl -> CC#CC(Cl)NC(=O)CO + Cl | -28.0 |
| CC#CCNC(=O)CO + O -> CC#CCN + O=C(O)CO | 6.1 |
| CC#CCNC(C)=O + O -> CC#CCN + CC(=O)O | 4.7 |
| CC#CCNC(C)=O + ClCl -> CC#CC(Cl)NC(C)=O + Cl | -28.5 |
| CC#CCNC(C)=O + ClCl -> CC#CCNC(=O)CCl + Cl | -26.9 |
| CC#CCNC(C)=O + C -> C#CC + CCNC(C)=O | 3.8 |
| CC(=O)CC(=O)NCC#N + NO -> CC(CC(=O)NCC#N)=NO + O | -11.7 |
| CC(=O)CC(=O)NCC#N + ClCl -> CC(=O)C(Cl)C(=O)NCC#N + Cl | -23.5 |
| CC(=O)CC(=O)NCC#N + CN -> CN=C(C)CC(=O)NCC#N + O | -1.8 |
| CC(=O)CC(=O)NCC#N + [H][H] -> CC(O)CC(=O)NCC#N | -15.2 |